**Electron affinities of radicals, computed (gas phase, 298.15 K, ±0.4 kcal/mol)**

radical: anion, electron affinity (kcal/mol)
- CCCC([NH])=N: CCCC(=N)[NH-], 48.7